Geometry, calculated (isolated molecules, Å, at the energy minimum)

Oc1cnnc(/N=N/[C@@]2(C(F)(F)F)CSC[C@H](F)[C@H]2O)n1, C9H9F4N5O2S:

Rotational constants (GHz): 0.399, 0.200, 0.168

30
Oc1cnnc(/N=N/[C@@]2(C(F)(F)F)CSC[C@H](F)[C@H]2O)n1 C9H9F4N5O2S
O 1.352 1.554 -1.563
F 1.959 2.180 1.084
C -4.032 0.720 0.689
O -5.146 0.525 -0.011
N -0.559 0.688 0.275
H 0.727 -2.869 -2.472
H -0.191 -0.663 -1.880
C -4.132 1.073 2.050
H 3.133 -1.577 0.279
C -1.828 0.797 0.929
C 2.483 0.961 1.065
C 1.675 0.233 -1.222
S 1.060 -2.718 -0.138
H 2.062 -1.628 1.689
C 1.317 -2.206 -1.843
C 2.103 -1.461 0.616
F 2.652 0.583 2.335
N -3.052 1.283 2.771
H 0.448 1.705 -1.268
N -1.844 1.138 2.200
H 2.368 -2.316 -2.116
F 1.115 -0.464 -3.387
F 3.695 1.035 0.509
C 0.879 -0.773 -2.054
H -4.885 0.305 -0.914
H 2.722 0.106 -1.507
N 0.270 0.053 0.942
H -5.089 1.192 2.534
N -2.865 0.594 0.108
C 1.602 -0.049 0.299

Oc1cnncc1F, C4H3FN2O:

Rotational constants (GHz): 3.467, 2.293, 1.380

11
Oc1cnncc1F C4H3FN2O
N -0.364 -0.730 1.854
C 0.395 0.482 -0.518
N 0.601 0.188 1.856
H -1.730 -1.799 0.747
C -0.600 -0.466 -0.498
H 1.757 1.507 0.790
C -0.952 -1.051 0.705
O 0.818 1.112 -1.629
H 0.315 0.791 -2.384
C 0.968 0.771 0.722
F -1.206 -0.804 -1.645

Oc1cnnn1C(F)F, C3H3F2N3O:

Rotational constants (GHz): 2.891, 1.469, 1.161

12
Oc1cnnn1C(F)F C3H3F2N3O
F 0.972 1.719 -1.288
F 1.382 -0.348 -1.763
H 1.996 -0.448 0.394
N -2.051 -0.246 0.845
N -1.681 0.115 -0.337
C 0.381 0.529 -1.497
H -1.038 -0.830 2.641
N -0.313 0.099 -0.344
C 0.162 -0.287 0.869
C -0.958 -0.505 1.621
O 1.458 -0.388 1.189
H -0.310 0.590 -2.331

Oc1cnns1, C2H2N2OS:

Rotational constants (GHz): 5.797, 3.371, 2.132

8
Oc1cnns1 C2H2N2OS
C 0.254 -0.372 -0.389
S -1.249 -0.841 -1.026
H 0.784 1.034 1.204
O 1.406 -0.884 -0.859
N -1.283 0.824 0.806
N -2.089 0.186 0.039
H 2.142 -0.494 -0.380
C 0.034 0.545 0.604

Oc1cnon1, C2H2N2O2:

Rotational constants (GHz): 9.854, 3.805, 2.745

8
Oc1cnon1 C2H2N2O2
O 1.560 -0.825 0.405
O -1.075 0.613 -1.242
H -1.043 0.464 1.653
N 0.801 -0.481 1.487
N 0.946 -0.454 -0.771
H -0.757 0.488 -2.142
C -0.265 0.091 1.013
C -0.168 0.105 -0.403

Oc1csnn1, C2H2N2OS:

Rotational constants (GHz): 7.967, 2.723, 2.029

8
Oc1csnn1 C2H2N2OS
S 0.619 0.894 -1.715
H -0.453 -0.632 2.141
N 0.592 0.880 0.737
O -0.683 -0.999 1.282
N 1.061 1.565 -0.255
H -0.760 -1.141 -1.540
C -0.136 -0.199 0.352
C -0.240 -0.369 -1.003